## Computed isomers of C6H7FOS (gas phase, 298.15 K, machine-learned potential, ±0.4 kcal/mol)

isomer                     enthalpy above the lowest of these (kcal/mol)
C#C[C@@]1(S)C[C@@H](F)CO1  37.0
COCc1ccc(F)s1              11.3
OCCc1ccc(F)s1              0.0
OCCc1ccsc1F                0.3